# Geometry (calculated, isolated molecules, Å, at the energy minimum)

18
C8H7BrO2
C 0.983 0.666 1.980
H 0.596 -0.281 2.361
Br 3.468 -0.490 2.796
C -0.642 -1.553 -1.194
H -0.388 -2.593 -1.342
C -0.048 -0.856 -0.143
H 0.659 -1.368 0.493
C -1.539 -0.928 -2.046
O 0.140 1.269 1.050
O 2.817 0.730 0.388
H 1.085 1.352 2.819
H -1.492 2.164 -0.633
H -2.543 0.918 -2.504
C 2.379 0.428 1.437
C -1.267 1.122 -0.804
C -1.847 0.416 -1.846
H -1.992 -1.477 -2.859
C -0.370 0.482 0.047
SMILES: O=C(Br)COc1ccccc1